# Computed geometry and vibrations (isolated molecules, Å, at the energy minimum)

## OB(O)[C@@H]1CC[C@@H](c2ccccc2)CC1, C12H17BO2

Harmonic vibrations (cm^-1): 26, 38, 45, 77, 144, 151, 216, 234, 261, 291, 348, 381, 411, 437, 454, 473, 513, 539, 540, 583, 628, 637, 655, 712, 772, 775, 800, 835, 858, 882, 907, 919, 925, 977, 986, 1004, 1006, 1019, 1033, 1037, 1051, 1052, 1075, 1089, 1116, 1120, 1157, 1172, 1200, 1204, 1237, 1246, 1264, 1301, 1309, 1315, 1336, 1348, 1363, 1369, 1375, 1377, 1398, 1406, 1433, 1484, 1487, 1491, 1494, 1504, 1533, 1631, 1653, 2980, 2989, 3001, 3007, 3019, 3024, 3043, 3072, 3076, 3088, 3168, 3172, 3184, 3194, 3206, 3852, 3880
Zero-point energy: 724.2 kJ/mol
Entropy at 298.15 K (vibrations below 60 cm^-1 counted as 60): 486.6 J/(mol K)
Rotational constants (GHz): 1.997, 0.237, 0.231

32
OB(O)[C@@H]1CC[C@@H](c2ccccc2)CC1 C12H17BO2
C 3.475 -1.979 -1.645
C 4.202 -2.055 -0.464
C 0.322 1.221 -0.133
H 3.890 -2.369 -2.564
C 2.390 -0.972 0.702
O -4.457 1.164 1.535
C -0.703 -1.001 0.428
H -2.505 -0.497 -0.626
H -0.111 -0.346 -1.515
H 5.185 -2.505 -0.456
H 1.979 -0.583 1.625
H -5.301 1.615 1.459
H -2.767 -0.900 1.060
H -0.996 2.904 0.101
B -3.509 1.735 0.739
C -2.056 1.119 0.736
C 3.655 -1.548 0.711
H -1.434 1.812 -1.210
C -1.068 1.849 -0.176
C 1.647 -0.890 -0.479
C -2.093 -0.376 0.382
H -0.327 -0.960 1.455
H -1.681 1.192 1.766
H 4.213 -1.604 1.635
H 0.733 1.330 0.875
H -0.747 -2.055 0.148
H 1.646 -1.345 -2.571
H 1.001 1.741 -0.811
C 2.209 -1.401 -1.648
O -3.889 2.812 -0.015
C 0.275 -0.267 -0.493
H -3.175 3.158 -0.552

## OB(O)[C@@H]1CC[C@@H](c2cccs2)CC1, C10H15BO2S

Harmonic vibrations (cm^-1): 20, 30, 46, 79, 133, 158, 222, 234, 245, 316, 348, 387, 432, 452, 462, 513, 533, 539, 583, 604, 643, 653, 704, 706, 764, 797, 802, 837, 861, 874, 909, 912, 918, 973, 999, 1027, 1035, 1051, 1060, 1074, 1097, 1108, 1120, 1158, 1202, 1209, 1239, 1246, 1285, 1300, 1309, 1330, 1334, 1367, 1374, 1376, 1384, 1399, 1412, 1432, 1484, 1486, 1491, 1494, 1504, 1578, 2979, 2991, 3004, 3007, 3017, 3023, 3043, 3074, 3078, 3091, 3204, 3222, 3254, 3856, 3882
Zero-point energy: 636.3 kJ/mol
Entropy at 298.15 K (vibrations below 60 cm^-1 counted as 60): 482.7 J/(mol K)
Rotational constants (GHz): 1.969, 0.247, 0.242

29
OB(O)[C@@H]1CC[C@@H](c2cccs2)CC1 C10H15BO2S
C 0.701 -1.066 0.202
C 3.948 1.931 -1.348
H -0.473 2.136 -0.364
C -1.788 0.493 0.154
O -3.186 -2.881 1.391
B -3.136 -1.621 0.876
H 4.958 2.540 0.509
H -2.515 1.147 0.644
C 2.716 1.289 -1.657
C 0.642 0.294 -0.500
H 0.347 0.122 -1.542
O -4.307 -1.083 0.417
H -2.118 0.368 -0.885
H -4.076 -3.239 1.367
H 1.029 -0.915 1.235
H -1.448 -0.716 1.885
C 1.978 0.969 -0.551
C -0.425 1.177 0.153
C -0.660 -1.753 0.198
H -0.943 -1.976 -0.838
H -0.126 1.386 1.185
H 4.665 2.258 -2.086
H 2.382 1.068 -2.661
C -1.745 -0.875 0.839
C 4.126 2.090 -0.006
H 1.452 -1.693 -0.282
H -4.197 -0.199 0.065
S 2.802 1.461 0.882
H -0.604 -2.709 0.717

## O[C@@H]1CC[C@H](C2CCC2)CC1, C10H18O

Harmonic vibrations (cm^-1): 73, 74, 134, 141, 211, 217, 265, 311, 358, 385, 408, 416, 490, 497, 639, 692, 786, 789, 794, 832, 865, 910, 914, 938, 946, 963, 978, 989, 1019, 1042, 1055, 1091, 1094, 1111, 1141, 1154, 1192, 1197, 1220, 1226, 1254, 1257, 1263, 1265, 1279, 1291, 1302, 1310, 1334, 1369, 1380, 1387, 1394, 1401, 1418, 1438, 1477, 1482, 1487, 1490, 1490, 1502, 1517, 2968, 3000, 3019, 3026, 3029, 3033, 3036, 3044, 3049, 3059, 3065, 3075, 3079, 3091, 3109, 3112, 3128, 3840
Zero-point energy: 700.4 kJ/mol
Entropy at 298.15 K (vibrations below 60 cm^-1 counted as 60): 423.4 J/(mol K)
Rotational constants (GHz): 2.614, 0.585, 0.531

29
O[C@@H]1CC[C@H](C2CCC2)CC1 C10H18O
H -0.795 -2.773 -0.399
C -1.667 -2.147 -0.201
C -2.313 -2.507 1.155
H -0.316 1.742 0.794
H -2.011 -0.051 0.263
H -0.070 -0.698 -2.058
H -3.357 -2.199 1.185
C 1.813 1.585 0.519
C -1.404 -1.448 1.815
H 1.498 1.076 -2.874
H 2.609 0.863 0.720
C 0.466 0.986 0.909
H 0.478 0.695 1.961
C 1.499 0.763 -1.830
H -0.463 -1.890 2.148
H 2.032 2.469 1.124
H 2.879 2.285 -1.213
C 0.113 -0.217 0.038
H 2.278 0.004 -1.715
H 0.875 -0.993 0.203
C 1.867 1.952 -0.959
C -1.228 -0.800 0.421
H -1.817 -0.843 2.619
O 0.937 2.989 -1.272
H -2.300 -2.128 -1.085
C 0.148 0.174 -1.437
H -0.636 0.911 -1.627
H -2.236 -3.535 1.501
H 1.122 3.738 -0.703

## O[C@@H]1CC[C@@H](C2CCC2)CC1, C10H18O

Harmonic vibrations (cm^-1): 69, 78, 125, 149, 228, 241, 267, 278, 331, 372, 401, 457, 478, 487, 556, 661, 786, 789, 799, 826, 899, 910, 913, 937, 954, 971, 979, 1003, 1041, 1051, 1072, 1079, 1107, 1112, 1146, 1155, 1195, 1202, 1222, 1233, 1257, 1260, 1262, 1274, 1284, 1290, 1294, 1315, 1332, 1345, 1355, 1382, 1383, 1405, 1417, 1444, 1482, 1487, 1490, 1491, 1497, 1509, 1517, 2972, 2981, 3007, 3011, 3020, 3026, 3035, 3045, 3050, 3065, 3066, 3070, 3074, 3092, 3110, 3113, 3129, 3836
Zero-point energy: 700.0 kJ/mol
Entropy at 298.15 K (vibrations below 60 cm^-1 counted as 60): 424.3 J/(mol K)
Rotational constants (GHz): 3.063, 0.530, 0.473

29
O[C@@H]1CC[C@@H](C2CCC2)CC1 C10H18O
H 0.255 -1.794 -2.834
H 0.894 0.814 -0.411
H -1.038 2.552 -0.439
C -0.441 1.350 1.953
C -1.794 1.689 1.349
H -0.040 -2.076 -0.375
C -1.709 1.734 -0.163
H -2.692 1.970 -0.572
C 0.169 0.042 -0.119
C -1.185 0.415 -0.719
C 0.663 -1.284 -0.654
H -0.521 1.307 3.043
H -1.898 -0.386 -0.495
H -0.587 -0.785 1.709
C 0.084 0.026 1.405
H -2.287 2.962 2.739
C 2.181 -2.337 -1.756
H 3.116 -2.244 -2.303
C 2.107 -1.738 -0.335
H 2.764 -0.872 -0.240
H 1.871 -3.381 -1.758
H -2.513 0.910 1.636
O -2.267 2.959 1.780
H 1.383 -0.456 -2.537
H -1.107 0.471 -1.806
C 1.013 -1.409 -2.155
H 2.266 -2.400 0.513
H 1.062 -0.198 1.833
H 0.252 2.160 1.710

## O[C@@H]1CC[C@@H](Cc2ccccc2)CC1, C13H18O

Harmonic vibrations (cm^-1): 34, 49, 56, 114, 198, 226, 250, 252, 268, 345, 349, 395, 411, 416, 464, 481, 510, 596, 607, 629, 711, 757, 798, 803, 829, 855, 860, 912, 927, 935, 970, 987, 992, 1004, 1019, 1038, 1050, 1072, 1076, 1088, 1111, 1122, 1133, 1155, 1172, 1194, 1199, 1229, 1236, 1265, 1283, 1293, 1312, 1330, 1343, 1346, 1354, 1358, 1372, 1392, 1401, 1410, 1445, 1485, 1486, 1490, 1494, 1499, 1509, 1533, 1632, 1654, 2971, 2994, 3005, 3013, 3021, 3023, 3035, 3066, 3068, 3072, 3082, 3093, 3165, 3168, 3185, 3194, 3206, 3838
Zero-point energy: 746.3 kJ/mol
Entropy at 298.15 K (vibrations below 60 cm^-1 counted as 60): 466.3 J/(mol K)
Rotational constants (GHz): 1.754, 0.303, 0.291

32
O[C@@H]1CC[C@@H](Cc2ccccc2)CC1 C13H18O
C -1.985 -3.454 0.479
H 1.749 2.584 1.842
C -1.760 -3.997 -0.780
H -1.808 -5.066 -0.928
H 2.667 0.436 -0.097
H 0.290 0.472 1.834
H 0.760 -0.884 0.825
C -1.423 -1.779 -1.658
H -0.635 2.715 -1.045
H 2.767 0.338 1.658
C 0.753 0.205 0.877
H -2.118 0.777 -0.977
H 0.345 0.458 -1.204
C -1.479 -3.153 -1.850
H -2.100 -1.658 1.650
C -1.925 -2.075 0.666
C -1.538 0.268 -0.203
H -0.559 2.644 0.707
H -1.210 -1.127 -2.497
C 2.188 2.264 0.888
C -1.644 -1.220 -0.397
C 2.179 0.745 0.831
H 4.051 2.398 1.442
H -2.207 -4.100 1.317
O 3.502 2.795 0.764
C -0.096 0.781 -0.253
H 1.375 3.932 -0.176
H 1.847 2.572 -1.186
H -1.978 0.545 0.759
H -1.309 -3.566 -2.835
C -0.062 2.307 -0.210
C 1.365 2.844 -0.243

## O[C@@H]1CC[C@@H](OC(F)(F)F)CC1, C7H11F3O2

Harmonic vibrations (cm^-1): 30, 66, 84, 167, 176, 203, 278, 332, 346, 390, 402, 450, 471, 524, 564, 623, 637, 679, 727, 777, 817, 869, 881, 889, 972, 981, 1032, 1037, 1049, 1064, 1130, 1137, 1155, 1179, 1193, 1233, 1261, 1272, 1310, 1332, 1364, 1370, 1378, 1393, 1398, 1413, 1431, 1441, 1476, 1484, 1491, 1500, 3016, 3038, 3055, 3059, 3060, 3083, 3092, 3106, 3107, 3115, 3841
Zero-point energy: 487.1 kJ/mol
Entropy at 298.15 K (vibrations below 60 cm^-1 counted as 60): 434.1 J/(mol K)
Rotational constants (GHz): 2.094, 0.517, 0.492

23
O[C@@H]1CC[C@@H](OC(F)(F)F)CC1 C7H11F3O2
C 0.935 1.002 -0.061
F 1.178 0.441 -3.156
H 0.057 -2.328 0.137
H -0.353 0.198 3.415
H -0.198 2.551 0.922
O -0.003 0.722 2.693
H 1.703 0.995 0.714
H -1.110 1.643 -0.279
C -1.095 -0.770 1.105
O -0.197 -0.449 -1.646
H 1.710 -0.824 -0.919
C -0.366 1.556 0.513
H -1.868 -0.780 0.334
H 1.291 1.630 -0.875
H -1.449 -1.405 1.920
C 0.766 -0.426 -0.548
H 0.956 -1.389 1.328
C -0.925 0.660 1.605
F -0.663 -0.511 -3.749
C 0.321 -0.549 -2.866
H -1.895 1.049 1.927
C 0.207 -1.326 0.537
F 0.998 -1.692 -3.051